Bonds broken and formed, calculated (isolated molecules, 298.15 K, bond dissociation enthalpies in kJ/mol, from a machine-learned potential, ±2 kJ/mol)

C=CCC(=O)Cc1ccc(N)cc1 + N -> NN + C=CCC(=O)Cc1ccccc1: ΔH 138 kJ/mol
  broken: N-C in C=CCC(=O)Cc1ccc(N)cc1 436, N-H in N 449
  formed: N-N in NN 274, C-H in C=CCC(=O)Cc1ccccc1 473

C=CCC(=O)Cc1ccccc1 + CCl -> CCC(=O)Cc1ccccc1 + C=CCl: ΔH -5 kJ/mol
  broken: C-C in C=CCC(=O)Cc1ccccc1 395, C-Cl in CCl 350
  formed: C-C in CCC(=O)Cc1ccccc1 354, C-Cl in C=CCl 396

CC#CCC(=O)F + BrBr -> CC#CBr + O=C(F)CBr: ΔH 28 kJ/mol
  broken: C-C in CC#CCC(=O)F 491, Br-Br in BrBr 192
  formed: C-Br in CC#CBr 400, C-Br in O=C(F)CBr 255

CC#CCC(=O)OC(C)=O + ClCl -> CC#CCC(=O)OC(=O)CCl + Cl: ΔH -95 kJ/mol
  broken: C-H in CC#CCC(=O)OC(C)=O 413, Cl-Cl in ClCl 242
  formed: C-Cl in CC#CCC(=O)OC(=O)CCl 319, H-Cl in Cl 431

CC(=O)C(=O)CC(F)(F)F + S -> CC(=O)C(=O)S + CC(F)(F)F: ΔH -30 kJ/mol
  broken: C-C in CC(=O)C(=O)CC(F)(F)F 347, S-H in S 380
  formed: C-S in CC(=O)C(=O)S 313, C-H in CC(F)(F)F 444